Acidities (computed, isolated molecules, 298.15 K, ±0.5 kcal/mol)

**CS(=O)(=O)c1ccncn1**

ion formed: atom | deprotonation enthalpy (kcal/mol)
[CH2-]S(=O)(=O)c1ccncn1: C | 356.3

**CS(=O)(=O)c1nccc(C2CC2)n1**

[CH2-]S(=O)(=O)c1nccc(C2CC2)n1: C | 365.9